**Reaction enthalpies from bond strengths (computed, gas phase, 298.15 K, bond dissociation enthalpies in kJ/mol, from a machine-learned potential, ±2 kJ/mol)**

CC(=O)ONCC1CCC1 + C → CNOC(C)=O + CC1CCC1; broken N-C in CC(=O)ONCC1CCC1 312, C-H in C 438; formed N-C in CNOC(C)=O 310, C-H in CC1CCC1 420; ΔH 750 - 730 = 20 kJ/mol

CC(=O)ONCC=O + N → CN + O=CCNOC=O; broken C-C in CC(=O)ONCC=O 395, N-H in N 449; formed C-N in CN 352, C-H in O=CCNOC=O 413; ΔH 844 - 765 = 79 kJ/mol